## Computed bonds broken and formed (isolated molecules, 298.15 K, bond dissociation enthalpies in kJ/mol, from a machine-learned potential, ±2 kJ/mol)

CC(=O)CNS(=O)(=O)CC1CC1 + N → NC(=O)CNS(=O)(=O)CC1CC1 + C: ΔH -47.3 kJ/mol
  broken: C-C in CC(=O)CNS(=O)(=O)CC1CC1 364.7, N-H in N 448.6
  formed: C-N in NC(=O)CNS(=O)(=O)CC1CC1 422.6, C-H in C 438.0